Computed reaction enthalpies from bond strengths (gas phase, 298.15 K, bond dissociation enthalpies in kJ/mol, ±2 kJ/mol)

C#CCBCC(C)=O + CCl → CC(C)=O + C#CCBCCl; broken C-C in C#CCBCC(C)=O 321.0, C-Cl in CCl 349.7; formed C-C in CC(C)=O 352.2, C-Cl in C#CCBCCl 315.3; ΔH 670.7 - 667.5 = 3.2 kJ/mol